Calculated bond dissociation enthalpies (gas phase, 298.15 K, machine-learned potential, ±0.5 kcal/mol):

CC(=S)OCCl:

bond: radicals formed, bond dissociation enthalpy (kcal/mol)
- C-H: CC(=S)O[CH]Cl + hydrogen atom ([H]), 98.1
- C-C: methyl radical ([CH3]) + S=[C]OCCl, 91.6
- C-O: C[C]=S + [O]CCl, 91.1
- C-H: [CH2]C(=S)OCCl + hydrogen atom ([H]), 90.4
- C-Cl: [CH2]OC(C)=S + chlorine atom ([Cl]), 81.6
- C-O: CC([O])=S + [CH2]Cl, 60.6

CC(=S)OCN(C)C:

- C-H: CC(=S)O[CH]N(C)C + hydrogen atom ([H]), 95.6
- C-O: C[C]=S + CN(C)C[O], 95.4
- C-H: [CH2]N(C)COC(C)=S + hydrogen atom ([H]), 93.9
- C-H: [CH2]C(=S)OCN(C)C + hydrogen atom ([H]), 91.7
- C-C: methyl radical ([CH3]) + CN(C)CO[C]=S, 88.0
- C-N: [CH2]OC(C)=S + C[N]C, 83.8
- C-N: C[N]COC(C)=S + methyl radical ([CH3]), 82.1
- C-O: CC([O])=S + [CH2]N(C)C, 60.8

CC(=S)OCP(C)C:

- C-H: [CH2]P(C)COC(C)=S + hydrogen atom ([H]), 98.1
- C-H: CC(=S)O[CH]P(C)C + hydrogen atom ([H]), 94.7
- C-H: [CH2]C(=S)OCP(C)C + hydrogen atom ([H]), 91.5
- C-C: methyl radical ([CH3]) + CP(C)CO[C]=S, 89.4
- C-O: C[C]=S + CP(C)C[O], 87.5
- C-P: C[P]COC(C)=S + methyl radical ([CH3]), 74.8
- C-P: [CH2]OC(C)=S + C[P]C, 71.0
- C-O: CC([O])=S + [CH2]P(C)C, 57.5

CC(=S)OC[SiH3]:

- C-H: CC(=S)O[CH][SiH3] + hydrogen atom ([H]), 93.6
- C-H: [CH2]C(=S)OC[SiH3] + hydrogen atom ([H]), 91.5
- C-C: methyl radical ([CH3]) + [SiH3]CO[C]=S, 90.5
- Si-H: CC(=S)OC[SiH2] + hydrogen atom ([H]), 90.4
- C-O: C[C]=S + [O]C[SiH3], 88.1
- C-Si: [CH2]OC(C)=S + [SiH3], 81.5
- C-O: CC([O])=S + [CH2][SiH3], 57.5

CCOC(=S)CC(F)F:

- C-F: CCOC(=S)C[CH]F + fluorine atom ([F]), 121.1
- C-H: [CH2]COC(=S)CC(F)F + hydrogen atom ([H]), 103.2
- C-H: CCOC(=S)C[C](F)F + hydrogen atom ([H]), 102.6
- C-H: C[CH]OC(=S)CC(F)F + hydrogen atom ([H]), 97.9
- C-O: CC[O] + FC(F)C[C]=S, 96.2
- C-H: CCOC(=S)[CH]C(F)F + hydrogen atom ([H]), 91.7
- C-C: methyl radical ([CH3]) + [CH2]OC(=S)CC(F)F, 91.0
- C-C: CCO[C]=S + [CH2]C(F)F, 90.2
- C-C: [CH2]C(=S)OCC + F[CH]F, 83.9
- C-O: ethyl radical ([CH2]C) + [O]C(=S)CC(F)F, 66.4

CCOC(=S)CCCO:

- O-H: CCOC(=S)CCC[O] + hydrogen atom ([H]), 107.1
- C-H: [CH2]COC(=S)CCCO + hydrogen atom ([H]), 102.9
- C-H: CCOC(=S)C[CH]CO + hydrogen atom ([H]), 99.3
- C-H: C[CH]OC(=S)CCCO + hydrogen atom ([H]), 97.8
- C-O: CC[O] + OCCC[C]=S, 97.6
- C-O: [CH2]CCC(=S)OCC + hydroxyl radical ([OH]), 96.3
- C-H: CCOC(=S)CC[CH]O + hydrogen atom ([H]), 96.3
- C-C: CCO[C]=S + [CH2]CCO, 91.3
- C-C: methyl radical ([CH3]) + [CH2]OC(=S)CCCO, 90.7
- C-H: CCOC(=S)[CH]CCO + hydrogen atom ([H]), 90.0
- C-C: [CH2]CC(=S)OCC + [CH2]O, 89.0
- C-C: [CH2]C(=S)OCC + [CH2]CO, 81.1
- C-O: ethyl radical ([CH2]C) + [O]C(=S)CCCO, 65.6

CCOC(=S)CSC:

- C-H: [CH2]COC(=S)CSC + hydrogen atom ([H]), 103.0
- C-H: C[CH]OC(=S)CSC + hydrogen atom ([H]), 97.7
- C-O: CC[O] + CSC[C]=S, 96.3
- C-H: [CH2]SCC(=S)OCC + hydrogen atom ([H]), 94.5
- C-C: methyl radical ([CH3]) + [CH2]OC(=S)CSC, 90.6
- C-C: CCO[C]=S + [CH2]SC, 81.6
- C-H: CCOC(=S)[CH]SC + hydrogen atom ([H]), 80.7
- C-S: CCOC(=S)C[S] + methyl radical ([CH3]), 75.0
- C-S: [CH2]C(=S)OCC + C[S], 62.5
- C-O: ethyl radical ([CH2]C) + CSCC([O])=S, 60.6

COC(=O)CC(=S)OC:

- C-H: [CH2]OC(=O)CC(=S)OC + hydrogen atom ([H]), 99.8
- C-H: [CH2]OC(=S)CC(=O)OC + hydrogen atom ([H]), 99.7
- C-O: methoxy radical (C[O]) + COC(=S)C[C]=O, 99.7
- C-O: COC(=O)C[C]=S + methoxy radical (C[O]), 96.7
- C-H: COC(=O)[CH]C(=S)OC + hydrogen atom ([H]), 90.1
- C-O: methyl radical ([CH3]) + COC(=S)CC([O])=O, 88.6
- C-C: [CH2]C(=O)OC + CO[C]=S, 83.9
- C-C: CO[C]=O + [CH2]C(=S)OC, 80.9
- C-O: COC(=O)CC([O])=S + methyl radical ([CH3]), 64.4